Calculated geometry (gas phase, Å, at the energy minimum)

34
C13H16F3NO
H -0.044 2.331 -0.823
H -0.124 1.443 1.940
F 1.708 1.573 0.420
H -0.844 -2.065 2.454
H -1.105 -0.449 -1.478
F 2.670 0.192 -0.911
H 1.566 -0.724 2.841
C 1.838 0.273 0.133
H 0.014 -2.374 -0.914
F 2.515 -0.266 1.171
H -1.692 0.724 2.303
C -2.236 2.650 0.693
H -0.578 -1.129 -3.660
H 0.381 -3.538 1.114
N -1.588 1.509 0.384
C -0.470 -0.503 1.033
O 0.731 -1.087 3.139
C 0.469 0.368 -2.609
C -0.939 0.844 1.526
C -0.260 0.224 -1.305
C -2.829 3.667 0.963
C -0.839 1.582 -0.879
H -3.372 4.546 1.198
C 0.818 -2.541 1.108
C 0.520 -0.445 -0.145
H 1.828 -2.633 1.500
C 0.193 -0.369 -3.683
H 0.728 -0.232 -4.611
C 0.822 -1.945 -0.320
H -1.351 -0.960 0.569
H 1.750 -2.134 -0.855
H 1.242 1.125 -2.668
C 0.019 -1.569 2.016
H -1.541 1.909 -1.643

Structure: C#CN1C[C@@H](C=C)[C@]2(C(F)(F)F)CC[C@@H](O)[C@H]2C1

25
C9H16
H -0.042 0.406 -3.107
C -1.843 0.509 -1.928
H 1.148 -0.969 -1.586
H -0.279 -1.890 -1.146
H 1.094 -1.401 2.556
C -0.693 -0.285 -2.570
C 1.973 0.490 0.791
C 0.538 -1.376 1.618
C -1.304 0.815 -0.557
C 0.079 -0.884 -1.386
H 2.543 0.470 1.722
C -0.243 0.061 -0.246
H -1.122 0.698 2.302
H 0.478 0.958 3.004
H -0.479 -1.721 1.812
H -1.037 -1.036 -3.279
C -0.095 0.987 2.076
H -1.769 1.531 0.105
H 1.999 1.506 0.395
H -0.101 2.016 1.716
H 1.011 -2.075 0.928
H -2.753 -0.094 -1.852
H -2.103 1.402 -2.496
C 0.529 0.047 1.050
H 2.471 -0.167 0.079

Structure: CC(C)(C)C1=CCCC1